Conformers, computed (isolated molecules, atoms numbered as in the SMILES, hydrogens last, ±0.1 kcal/mol)

C[S@](=O)COC(=O)/C=C/Oc1ccccc1:

conformer,shape,relative energy (kcal/mol)
1,C1-S2-C4-O5 56°; S2-C4-O5-C6 -105°; C4-O5-C6-O7 -3°; O5-C6-C8-C9 -3°; C8-C9-O10-C11 167°,0.00
2,C1-S2-C4-O5 -65°; S2-C4-O5-C6 -89°; C4-O5-C6-O7 -1°; O5-C6-C8-C9 180°; C8-C9-O10-C11 -1°,0.31
3,C1-S2-C4-O5 -65°; S2-C4-O5-C6 -88°; C4-O5-C6-O7 -1°; O5-C6-C8-C9 -179°; C8-C9-O10-C11 167°,0.38
4,C1-S2-C4-O5 -166°; S2-C4-O5-C6 84°; C4-O5-C6-O7 0°; O5-C6-C8-C9 179°; C8-C9-O10-C11 166°,0.61
5,C1-S2-C4-O5 -172°; S2-C4-O5-C6 85°; C4-O5-C6-O7 4°; O5-C6-C8-C9 4°; C8-C9-O10-C11 -166°,0.63

C[S@](=O)COC(=O)/C=C\Oc1ccccc1:

conformer,shape,relative energy (kcal/mol)
1,C1-S2-C4-O5 -62°; S2-C4-O5-C6 -93°; C4-O5-C6-O7 -6°; O5-C6-C8-C9 -15°; C8-C9-O10-C11 166°,0.00
2,C1-S2-C4-O5 -61°; S2-C4-O5-C6 -98°; C4-O5-C6-O7 -6°; O5-C6-C8-C9 -19°; C8-C9-O10-C11 161°,0.01
3,C1-S2-C4-O5 -64°; S2-C4-O5-C6 -92°; C4-O5-C6-O7 -5°; O5-C6-C8-C9 -9°; C8-C9-O10-C11 -166°,0.04
4,C1-S2-C4-O5 -65°; S2-C4-O5-C6 -90°; C4-O5-C6-O7 -1°; O5-C6-C8-C9 -180°; C8-C9-O10-C11 167°,0.27
5,C1-S2-C4-O5 -74°; S2-C4-O5-C6 106°; C4-O5-C6-O7 -2°; O5-C6-C8-C9 -2°; C8-C9-O10-C11 -164°,0.65